## Bond dissociation enthalpies of C=Cc1cc(-c2ccccc2)nc(F)n1, computed (gas phase, 298.15 K, machine-learned potential, ±3 kJ/mol)

bond	radicals formed	bond dissociation enthalpy (kJ/mol)
C-C	[CH]=C + Fc1n[c]cc(-c2ccccc2)n1	479.2
C-C	C=Cc1c[c]nc(F)n1 + [c]1ccccc1	485.2
C-F	C=Cc1cc(-c2ccccc2)n[c]n1 + [F]	541.4
C-H	[CH]=Cc1cc(-c2ccccc2)nc(F)n1 + [H]	468.2
C-H	C=[C]c1cc(-c2ccccc2)nc(F)n1 + [H]	448.4
C-H	C=Cc1[c]c(-c2ccccc2)nc(F)n1 + [H]	478.3
C-H	C=Cc1cc(-c2[c]cccc2)nc(F)n1 + [H]	466.1
C-H	C=Cc1cc(-c2c[c]ccc2)nc(F)n1 + [H]	471.7
C-H	C=Cc1cc(-c2cc[c]cc2)nc(F)n1 + [H]	472.7